**Geometry and vibrations, computed (isolated molecules, Å, at the energy minimum)**

**F[C@@H]1SC[C@H]2CCNC[C@@H]21, C7H12FNS**

Frequencies (harmonic, cm-1): 101, 125, 181, 248, 299, 332, 349, 390, 413, 476, 492, 586, 711, 739, 775, 787, 795, 880, 902, 913, 946, 977, 1003, 1072, 1078, 1089, 1115, 1134, 1154, 1172, 1214, 1241, 1248, 1278, 1310, 1320, 1327, 1355, 1366, 1374, 1392, 1396, 1404, 1483, 1492, 1496, 1499, 1503, 3004, 3013, 3028, 3031, 3051, 3058, 3072, 3096, 3101, 3108, 3125, 3510
Zero-point energy: 497 kJ/mol
Entropy at 298.15 K (vibrations below 60 cm^-1 counted as 60): 384.8 J/(mol K)
Rotational constants (GHz): 2.030, 0.909, 0.703

22
C7H12FNS
C 0.60 1.18 -1.76
H 1.51 -0.58 -0.01
H -2.38 -0.64 0.59
H 1.08 0.43 -2.40
H -0.88 1.26 -0.23
C -0.21 0.52 -0.66
H 2.53 1.26 1.21
S 1.90 2.16 -0.92
N -0.70 -1.65 1.24
H 0.84 -0.81 2.37
F 0.83 2.26 1.50
H 0.00 1.84 -2.39
C -1.02 -0.70 -1.07
H -0.35 -1.43 -1.55
H -0.54 0.24 2.09
H -1.79 -0.44 -1.79
C 1.59 1.41 0.69
C -1.65 -1.33 0.18
C 0.80 0.14 0.42
H -0.09 -2.40 0.93
C 0.11 -0.49 1.62
H -2.18 -2.25 -0.08

**COc1csc(C2CC2)n1, C7H9NOS**

Frequencies (harmonic, cm-1): 43, 68, 126, 145, 188, 264, 270, 347, 360, 452, 582, 595, 610, 674, 716, 757, 809, 830, 879, 906, 913, 972, 1058, 1067, 1088, 1109, 1124, 1142, 1185, 1198, 1212, 1224, 1229, 1371, 1419, 1464, 1472, 1497, 1506, 1510, 1525, 1588, 3050, 3126, 3150, 3153, 3165, 3187, 3242, 3255, 3278
Zero-point energy: 395 kJ/mol
Entropy at 298.15 K (vibrations below 60 cm^-1 counted as 60): 410.2 J/(mol K)
Rotational constants (GHz): 1.672, 0.936, 0.632

19
C7H9NOS
S 1.20 1.57 1.71
N 0.43 0.00 -0.16
H -1.62 1.27 2.19
C 1.77 0.21 -0.32
C -2.49 0.54 0.28
C -0.01 0.67 0.88
C -1.41 0.66 1.32
H -2.14 0.47 -0.74
H -2.90 -0.86 1.95
H -3.40 1.10 0.44
H -1.66 -1.45 0.74
O 2.45 -0.37 -1.33
H 1.25 -2.04 -1.61
H 0.88 -0.67 -2.66
C -2.20 -0.62 1.17
H 2.38 -1.60 -2.91
C 1.68 -1.22 -2.17
C 2.38 1.03 0.59
H 3.41 1.32 0.64

**Fc1cc(CO[C@@H]2CCO[C@@H]3C[C@H]4CCCC[C@@H]4[C@@H]3C2)ccn1, C19H26FNO2**

Frequencies (harmonic, cm-1): 11, 22, 32, 55, 76, 107, 112, 151, 175, 200, 209, 219, 230, 256, 304, 309, 329, 335, 351, 376, 388, 438, 442, 459, 471, 484, 506, 540, 567, 572, 591, 608, 647, 677, 746, 750, 778, 785, 818, 824, 836, 853, 862, 863, 882, 899, 911, 927, 962, 967, 977, 986, 987, 1004, 1013, 1017, 1025, 1043, 1046, 1070, 1077, 1100, 1113, 1120, 1130, 1137, 1143, 1153, 1160, 1172, 1178, 1183, 1208, 1223, 1230, 1254, 1258, 1266, 1274, 1280, 1286, 1301, 1306, 1310, 1325, 1328, 1330, 1337, 1340, 1352, 1366, 1374, 1379, 1382, 1386, 1395, 1403, 1406, 1408, 1412, 1417, 1432, 1449, 1482, 1484, 1490, 1492, 1492, 1495, 1506, 1508, 1511, 1521, 1623, 1661, 2963, 2970, 2971, 2994, 2996, 3003, 3010, 3017, 3019, 3022, 3025, 3028, 3039, 3049, 3054, 3065, 3069, 3075, 3080, 3092, 3101, 3113, 3115, 3183, 3200, 3241
Zero-point energy: 1124 kJ/mol
Entropy at 298.15 K (vibrations below 60 cm^-1 counted as 60): 598.5 J/(mol K)
Rotational constants (GHz): 0.503, 0.109, 0.097

49
C19H26FNO2
H -0.67 -3.78 4.38
H 1.97 3.43 0.74
H -1.36 -0.27 -0.26
C 1.61 2.52 0.24
H -2.47 -3.52 2.69
H -2.80 -1.29 1.59
C 0.59 1.41 2.09
H -2.51 -2.22 3.86
C -1.81 -1.60 1.93
C -0.72 0.78 1.50
N 1.45 -0.08 -6.76
C 0.31 0.12 -4.21
C -0.45 1.56 -0.92
C -1.00 -0.42 2.43
C 0.38 -0.84 2.92
C 0.04 -0.97 -5.04
C 0.23 2.78 -0.33
H 0.39 -0.21 -0.06
H -0.27 -0.76 -2.36
H 2.31 2.26 -0.55
H -0.62 -1.77 -4.72
H -0.01 -3.58 2.77
H 1.26 -2.19 4.37
H -1.54 1.49 1.55
H -0.21 -1.40 4.90
H -0.42 3.20 0.43
H -1.53 -0.02 3.31
H 2.10 0.48 3.34
C 0.62 -1.02 -6.29
H 0.41 2.43 2.44
H -1.41 0.43 -2.99
O 1.65 1.43 1.15
C -1.92 -2.64 3.04
C 1.68 0.92 -5.96
H 0.92 -1.30 2.08
C 0.27 -1.87 4.04
C 1.02 0.50 3.25
C -0.53 0.37 0.04
F 2.50 1.87 -6.42
H 0.60 0.87 4.19
C -0.34 0.21 -2.86
H 0.43 -1.86 -6.96
H -1.47 1.84 -1.21
H -1.30 -2.06 1.07
O 0.27 1.23 -2.11
C -0.55 -3.07 3.57
H 0.32 3.54 -1.12
C 1.16 1.10 -4.68
H 1.41 1.96 -4.09

**COCCOCOCF, C5H11FO3**

Frequencies (harmonic, cm-1): 22, 44, 62, 97, 140, 176, 197, 272, 282, 374, 431, 503, 579, 649, 846, 884, 966, 1010, 1026, 1062, 1099, 1125, 1171, 1183, 1189, 1200, 1228, 1236, 1284, 1308, 1332, 1348, 1402, 1429, 1438, 1460, 1477, 1496, 1498, 1510, 1524, 1528, 1537, 3000, 3010, 3020, 3055, 3072, 3077, 3087, 3089, 3130, 3140, 3158
Zero-point energy: 445 kJ/mol
Entropy at 298.15 K (vibrations below 60 cm^-1 counted as 60): 428.5 J/(mol K)
Rotational constants (GHz): 2.665, 0.819, 0.703

20
C5H11FO3
H -0.12 0.92 -2.45
C 0.41 1.17 -1.54
H -0.38 -3.15 0.70
H -1.74 0.99 -0.21
H 0.95 0.93 1.01
H -1.94 2.77 0.03
H 2.07 -1.12 1.89
C -1.58 1.98 -0.63
F -2.29 2.05 -1.81
H -1.12 -1.67 0.08
H -1.69 -2.38 1.61
H 1.41 1.56 -1.76
O 0.08 -1.43 1.76
O 0.48 0.01 -0.78
H 1.57 -2.00 0.44
O -0.24 2.23 -0.86
C 1.31 0.13 0.36
H 2.34 0.37 0.04
C -0.82 -2.19 0.98
C 1.31 -1.18 1.12